Computed electron affinities of radicals (gas phase, 298.15 K, from a machine-learned potential, ±0.5 kcal/mol)

radical,anion,electron affinity (kcal/mol)
CN(C)N(CCl)C([O])=O,CN(C)N(CCl)C(=O)[O-],91.5